Enthalpies of isomers, calculated (isolated molecules, 298.15 K):

**C16H24N2O (±3 kJ/mol)**

isomer,enthalpy above the lowest of these (kJ/mol)
C/C(=C\c1c(CO)cnnc1C(C)(C)C)C1CCC1,195.6
C[C@@H]1CNC[C@H]2CCCC[C@@]21OCc1ccccn1,0.0

**C9H14O (±1.9 kJ/mol)**

isomer,enthalpy above the lowest of these (kJ/mol)
C=C(C)[C@@H]1C[C@@H]1/C=C/OC,109.6
C#C[C@@H]1CCC[C@@H](OC)C1,71.9
C=C(C)[C@@H]1[C@H]2[C@@H](CCO)[C@@H]12,159.9
C1C[C@H]2C[C@@H]3CO[C@@H]3C[C@@H]12,46.6
C=CO[C@@H](C=C)/C=C/CC,93.4
C=CCC[C@@H](C=C)C(C)=O,0.0
C=CC[C@@H](/C=C/C)OC=C,86.4
C=CCCO/C=C/C(=C)C,70.6

**C8H7NO5 (±1 kJ/mol)**

isomer,enthalpy above the lowest of these (kJ/mol)
O=C(/C=C/c1ccco1)OC[N+](=O)[O-],0.0
O=C(/C=C\c1ccco1)OC[N+](=O)[O-],13.0

**C11H13NO2 (±3 kJ/mol)**

isomer,enthalpy above the lowest of these (kJ/mol)
CC(=O)OC/N=C/c1ccc(C)cc1,55.5
Cc1ccc(CC(=O)C(=O)CN)cc1,81.9
NCC(=O)/C=C(\O)Cc1ccccc1,59.4
Cc1ccc(CC(=O)/C=C(/N)O)cc1,0.0
NCC(=O)C(=O)CCc1ccccc1,88.9
CC(=O)CCC(=O)Cc1ccncc1,62.6